# Reaction thermochemistry, calculated (isolated molecules, 298.15 K, ±0.03 eV)

reaction: reaction enthalpy (eV) | Gibbs energy of reaction (eV)
CC(CCC(N)=O)N(C)C + ClCl ⇌ CC(CCC(N)=O)N(C)CCl + Cl: -1.409 | -1.463
CC(CCC(N)=O)N(C)C + ClCl ⇌ CC(CC(Cl)C(N)=O)N(C)C + Cl: -1.257 | -1.259
CC(CCC(N)=O)N(C)C + C ⇌ CC(C)N(C)C + CCC(N)=O: 0.239 | 0.061
CC(CCC(N)=O)N(C)C + C ⇌ CC + CN(C)CCCC(N)=O: 0.151 | 0.108
CC(=O)Oc1cc(N(C)C)cc(CN)n1 + C ⇌ CC(=O)Oc1cc(N(C)C)cc(C)n1 + CN: 0.211 | 0.112
CC(=O)Oc1cc(N(C)C)cc(CN)n1 + C ⇌ CC + CN(C)c1cc(CN)nc(OC=O)c1: 0.406 | 0.375
CC(=O)Oc1cc(N(C)C)cc(CN)n1 + O[N+](=O)[O-] ⇌ CC(=O)Oc1nc(CN)cc(N(C)C)c1[N+](=O)[O-] + O: -0.939 | -0.831
CC(=O)Oc1cc(N(C)C)cc(CN)n1 + O[N+](=O)[O-] ⇌ CC(=O)Oc1cc(N(C)C)c([N+](=O)[O-])c(CN)n1 + O: -0.965 | -0.854
CC(O)(O)C1CCC1 + [H][H] ⇌ CCCCC(C)(O)O: -1.448 | -1.149
CC(O)(O)C1CCC1 + ClCl ⇌ CC(O)(O)C1CC(Cl)C1 + Cl: -1.392 | -1.371
CC(O)(O)C1CCC1 ⇌ CC(O)=C1CCC1 + O: 0.746 | 0.216
CC(O)(O)C1CCC1 + C ⇌ CC + OC(O)C1CCC1: 0.376 | 0.324
C#CC1CCN(CO)CC1 + ClCl ⇌ C#CC1CCN(CO)CC1Cl + Cl: -1.291 | -1.263
C#CC1CCN(CO)CC1 + ClCl ⇌ C#CC1(Cl)CCN(CO)CC1 + Cl: -1.271 | -1.236
C#CC1CCN(CO)CC1 + [H][H] ⇌ C=CC1CCN(CO)CC1: -1.744 | -1.365
C#CC1CCN(CO)CC1 ⇌ C#CC1CCN(C=O)CC1 + [H][H]: 0.064 | -0.309
C#CCCC(=S)OCc1cccs1 + O[N+](=O)[O-] ⇌ C#CCCC(=S)OCc1sccc1[N+](=O)[O-] + O: -1.233 | -1.139
C#CCCC(=S)OCc1cccs1 + O[N+](=O)[O-] ⇌ C#CCCC(=S)OCc1cc([N+](=O)[O-])cs1 + O: -1.261 | -1.172
C#CCCC(=S)OCc1cccs1 + ClCl ⇌ C#CCCC(=S)OCc1ccc(Cl)s1 + Cl: -1.073 | -1.073
C#CCCC(=S)OCc1cccs1 + C ⇌ C#CCC + CC(=S)OCc1cccs1: 0.110 | -0.027
CN(CC(=O)O)C(=O)CC(N)=O + ClCl ⇌ CN(C(=O)CC(N)=O)C(Cl)C(=O)O + Cl: -1.064 | -1.035
CN(CC(=O)O)C(=O)CC(N)=O ⇌ CN(C)C(=O)CC(N)=O + O=C=O: -0.271 | -0.778
CN(CC(=O)O)C(=O)CC(N)=O + C ⇌ CCN(C)C(=O)CC(N)=O + O=CO: 0.351 | 0.262
CN(CC(=O)O)C(=O)CC(N)=O + CN ⇌ CNC(=O)CN(C)C(=O)CC(N)=O + O: -0.382 | -0.314
O=C(NCc1ccccc1)C(CS)[N+](=O)[O-] + ClCl ⇌ O=C(NCc1ccc(Cl)cc1)C(CS)[N+](=O)[O-] + Cl: -1.267 | -1.234
O=C(NCc1ccccc1)C(CS)[N+](=O)[O-] + ClCl ⇌ O=C(NCc1ccccc1)C(Cl)(CS)[N+](=O)[O-] + Cl: -1.005 | -0.986
O=C(NCc1ccccc1)C(CS)[N+](=O)[O-] + C ⇌ CCS + O=C(C[N+](=O)[O-])NCc1ccccc1: 0.247 | 0.115
O=C(NCc1ccccc1)C(CS)[N+](=O)[O-] + 3 [H][H] ⇌ NC(CS)C(=O)NCc1ccccc1 + 2 O: -4.713 | -4.579
C#CCCPC#C + ClCl ⇌ C#CCC(Cl)PC#C + Cl: -1.167 | -1.142
C#CCCPC#C + C ⇌ C#CCC + C#CPC: 0.107 | 0.006
C#CCCPC#C + ClCl ⇌ C#CPCC(Cl)C#C + Cl: -1.172 | -1.149
C#CCCPC#C + [H][H] ⇌ C#CPCCC=C: -1.738 | -1.357